Computed enthalpies of isomers (isolated molecules, 298.15 K, ±0.3 kcal/mol)

C17H24O2

isomer	ΔH relative to the lowest isomer listed (kcal/mol)
CC(C)[C@]1(C(=O)c2ccccc2)CC[C@H](C)COC1	0.7
CC(C)[C@]1(C(=O)c2ccccc2)CC[C@@H](C)COC1	0.0

C11H14S

isomer	ΔH relative to the lowest isomer listed (kcal/mol)
S[C@H]1CCC[C@H]1c1ccccc1	1.3
S[C@H]1CCC[C@@H]1c1ccccc1	0.0